Calculated vibrations (gas phase, harmonic)

CN(C)c1nncn1COc1ncn(C)n1, C8H13N7O:

Frequencies (harmonic, cm-1): 24, 38, 68, 77, 120, 125, 144, 170, 186, 222, 228, 260, 285, 324, 356, 384, 399, 442, 527, 582, 632, 638, 669, 674, 751, 757, 761, 793, 851, 856, 942, 984, 1009, 1031, 1034, 1062, 1080, 1089, 1114, 1128, 1160, 1190, 1205, 1225, 1233, 1238, 1293, 1338, 1347, 1365, 1402, 1417, 1451, 1455, 1462, 1475, 1476, 1486, 1489, 1492, 1506, 1509, 1522, 1525, 1541, 1556, 1597, 1604, 2996, 3017, 3068, 3101, 3103, 3104, 3154, 3157, 3160, 3165, 3172, 3266, 3282
Zero-point energy: 616.8 kJ/mol
Entropy at 298.15 K (vibrations below 60 cm^-1 counted as 60): 513.5 J/(mol K)
Rotational constants (GHz): 1.172, 0.296, 0.263

CN(C)c1nncnc1C[C@@](O)(NO)Oc1nnno1, C8H12N8O4:

Frequencies (harmonic, cm-1): 24, 40, 48, 62, 81, 103, 121, 145, 160, 200, 203, 234, 259, 275, 292, 302, 324, 331, 369, 388, 410, 467, 497, 521, 565, 587, 594, 605, 626, 634, 668, 682, 736, 746, 797, 808, 825, 844, 887, 900, 924, 963, 967, 991, 1016, 1049, 1062, 1072, 1104, 1123, 1135, 1144, 1174, 1198, 1209, 1227, 1248, 1276, 1295, 1312, 1370, 1388, 1399, 1437, 1442, 1446, 1450, 1470, 1484, 1488, 1504, 1507, 1527, 1528, 1571, 1580, 1585, 1617, 3019, 3041, 3085, 3112, 3120, 3148, 3152, 3154, 3173, 3214, 3517, 3641
Zero-point energy: 628.2 kJ/mol
Entropy at 298.15 K (vibrations below 60 cm^-1 counted as 60): 569.4 J/(mol K)
Rotational constants (GHz): 0.543, 0.240, 0.230

CN(C)c1nncs1, C4H7N3S:

Frequencies (harmonic, cm-1): 72, 147, 167, 183, 243, 305, 370, 445, 552, 568, 634, 684, 761, 791, 900, 953, 1068, 1087, 1129, 1172, 1180, 1254, 1294, 1369, 1450, 1460, 1474, 1490, 1500, 1508, 1513, 1577, 3000, 3016, 3094, 3112, 3137, 3167, 3245
Zero-point energy: 305.5 kJ/mol
Entropy at 298.15 K (vibrations below 60 cm^-1 counted as 60): 370.4 J/(mol K)
Rotational constants (GHz): 3.442, 1.511, 1.071